## Reaction thermochemistry, computed (isolated molecules, 298.15 K, from a machine-learned potential, ±3 kJ/mol)

reaction: type | heat of reaction (kJ/mol) | Gibbs energy of reaction (kJ/mol)
- C=C(C)C1C=COC=C1 + [H][H] -> CC(C)C1C=COC=C1: hydrogenation of the C=C bond | -118 | -81
- C=C(C)C1C=COC=C1 + Br -> CC(C)(Br)C1C=COC=C1: addition of hydrogen bromide to the C=C bond | -81 | -33
- C=C(C)C1C=COC=C1 + O -> CC(C)(O)C1C=COC=C1: addition of water to the C=C bond | -55 | -6
- C=C(C)C1C=COC=C1 + Br -> CC(CBr)C1C=COC=C1: addition of hydrogen bromide to the C=C bond | -64 | -17
- C=C(C)C1C=COC=C1 + C -> C=CC + CC1C=COC=C1: exchange of groups with methane | 25 | 17
- C=C(C)C1C=COC=C1 + ClCl -> C=C(C)C1(Cl)C=COC=C1 + Cl: chlorination of a saturated carbon | -132 | -128
- C=C(C)C1C=COC=C1 + C=CC=C -> CC1(C2C=COC=C2)CC=CCC1: Diels-Alder reaction with 1,3-butadiene | -159 | -93
- C=C(C)C1C=COC=C1 + C -> C=CC1C=COC=C1 + CC: exchange of groups with methane | 27 | 24
- C=CC1C=COC=C1 + Br -> C=CC1C=COCC1Br: addition of hydrogen bromide to the C=C bond | -58 | -12
- C=CC1C=COC=C1 + Cl -> CC(Cl)C1C=COC=C1: addition of hydrogen chloride to the C=C bond | -78 | -32
- C=CC1C=COC=C1 + [H][H] -> C=CC1C=COCC1: hydrogenation of the C=C bond | -108 | -69
- C=CC1C=COC=C1 + C -> C=C + CC1C=COC=C1: exchange of groups with methane | 19 | 16
- C=CC1C=COC=C1 + C=CC=C -> C1=CCC(C2C=COC=C2)CC1: Diels-Alder reaction with 1,3-butadiene | -168 | -105
- C=CC1C=COC=C1 + O -> C=CC1C=COC(O)C1: addition of water to the C=C bond | -58 | -8
- C=CC1C=COC=C1 + [H][H] -> CCC1C=COC=C1: hydrogenation of the C=C bond | -128 | -91
- C=CC1C=COC=C1 + Cl -> C=CC1C=COC(Cl)C1: addition of hydrogen chloride to the C=C bond | -59 | -13
- C=CCC1C=COC=C1 + O -> CC(O)CC1C=COC=C1: addition of water to the C=C bond | -50 | -3
- C=CCC1C=COC=C1 + C -> C=C + CCC1C=COC=C1: exchange of groups with methane | 22 | 19
- C=CCC1C=COC=C1 + O -> OCCCC1C=COC=C1: addition of water to the C=C bond | -33 | 13
- C=CCC1C=COC=C1 + ClCl -> C=CC(Cl)C1C=COC=C1 + Cl: chlorination of a saturated carbon | -128 | -125
- C=CCC1C=COC=C1 + Cl -> C=CCC1C=COCC1Cl: addition of hydrogen chloride to the C=C bond | -48 | -2
- C=CCC1C=COC=C1 + ClCl -> C=CCC1(Cl)C=COC=C1 + Cl: chlorination of a saturated carbon | -141 | -138
- C=CCC1C=COC=C1 + C -> C=CC + CC1C=COC=C1: exchange of groups with methane | 11 | 3
- C=CCC1C=COC=C1 + Br -> BrCCCC1C=COC=C1: addition of hydrogen bromide to the C=C bond | -71 | -25